Bond lengths and angles, computed (isolated molecules, atoms numbered as in the SMILES, hydrogens last):

**C#C[C@@H]1C[C@@H]2SCC[C@H]2[C@H](C)N1**

bond	length (Å)
C1#C2	1.205
C2-C3	1.463
C3-C4	1.535
C4-C5	1.515
C5-S6	1.817
S6-C7	1.834
C7-C8	1.531
C8-C9	1.519
C9-C10	1.521
C10-C11	1.516
C10-N12	1.464
N12-C3	1.464
C9-C5	1.521

angle	value (degrees)
C1-C2-C3	179.6
C2-C3-C4	111.5
C2-C3-N12	109.6
C4-C3-N12	109.5
C3-C4-C5	107.3
C4-C5-S6	115.7
C4-C5-C9	111.0
S6-C5-C9	105.1
C5-S6-C7	93.1
S6-C7-C8	106.9
C7-C8-C9	105.6
C8-C9-C10	118.3
C8-C9-C5	104.8
C10-C9-C5	109.3

**C#C[C@@H]1CC[C@@H](Br)C[C@@]1(C(C)=O)C(C)C**

bond	length (Å)
C1#C2	1.206
C2-C3	1.463
C3-C4	1.534
C4-C5	1.526
C5-C6	1.515
C6-Br7	1.959
C6-C8	1.520
C8-C9	1.540
C9-C10	1.541
C10-C11	1.508
C10=O12	1.214
C9-C13	1.558
C13-C14	1.527
C13-C15	1.527
C9-C3	1.554

angle	value (degrees)
C1-C2-C3	176.8
C2-C3-C4	112.0
C2-C3-C9	115.4
C4-C3-C9	111.2
C3-C4-C5	109.8
C4-C5-C6	109.9
C5-C6-Br7	109.4
C5-C6-C8	113.1
Br7-C6-C8	108.7
C6-C8-C9	112.7
C8-C9-C10	108.9
C8-C9-C13	111.3
C8-C9-C3	106.9
C10-C9-C13	107.0

**C#C[C@@H]1CC[C@@](C#C)(CO)[C@@H](S(=O)(=O)Nc2cnccn2)C1**

bond	length (Å)
C1#C2	1.206
C2-C3	1.465
C3-C4	1.531
C4-C5	1.521
C5-C6	1.550
C6-C7	1.467
C7#C8	1.205
C6-C9	1.542
C9-O10	1.415
C6-C11	1.553
C11-S12	1.804
S12=O13	1.427
S12=O14	1.423
S12-N15	1.643
N15-C16	1.403
C16:C17	1.403
C17:N18	1.327
N18:C19	1.338
C19:C20	1.384
C20:N21	1.337
C11-C22	1.530
C22-C3	1.534
N21:C16	1.328

angle	value (degrees)
C1-C2-C3	178.4
C2-C3-C4	111.2
C2-C3-C22	111.1
C4-C3-C22	109.2
C3-C4-C5	110.6
C4-C5-C6	113.8
C5-C6-C7	106.5
C5-C6-C9	109.0
C5-C6-C11	107.2
C7-C6-C9	107.4
C7-C6-C11	111.8
C9-C6-C11	114.7
C6-C7-C8	175.7
C6-C9-O10	113.7

**C#C[C@@H]1CC[C@@](C#C)(CO)[C@H](S(=O)(=O)Nc2cnccn2)C1**

bond	length (Å)
C1#C2	1.205
C2-C3	1.462
C3-C4	1.530
C4-C5	1.520
C5-C6	1.547
C6-C7	1.468
C7#C8	1.205
C6-C9	1.540
C9-O10	1.415
C6-C11	1.551
C11-S12	1.806
S12=O13	1.427
S12=O14	1.423
S12-N15	1.645
N15-C16	1.408
C16:C17	1.403
C17:N18	1.327
N18:C19	1.338
C19:C20	1.384
C20:N21	1.337
C11-C22	1.531
C22-C3	1.533
N21:C16	1.328

angle	value (degrees)
C1-C2-C3	178.4
C2-C3-C4	111.1
C2-C3-C22	110.5
C4-C3-C22	110.7
C3-C4-C5	111.0
C4-C5-C6	113.0
C5-C6-C7	109.0
C5-C6-C9	106.5
C5-C6-C11	106.2
C7-C6-C9	107.9
C7-C6-C11	112.1
C9-C6-C11	114.9
C6-C7-C8	176.2
C6-C9-O10	114.6